# Calculated enthalpies of isomers (isolated molecules, 298.15 K, from a machine-learned potential, ±0.01 eV)

## C13H17N3O3S

isomer,relative enthalpy (eV)
OC[C@](O)(NO)c1csc(C[C@H]2CCc3cc[nH]c32)n1,0.000
OC[C@](O)(NO)c1csc(C[C@@H]2CCc3cc[nH]c32)n1,0.032

## C8H16BNO2

isomer,relative enthalpy (eV)
OB(O)[C@H]1CC[C@H]2CCN[C@H]2C1,0.000
OB(O)[C@H]1CC[C@@H]2CCN[C@H]2C1,0.079
OB(O)[C@H]1CC[C@H]2CCN[C@@H]2C1,0.093
OB(O)[C@H]1CC[C@@H]2CCN[C@@H]2C1,0.141

## C8H12F2O2S

isomer,relative enthalpy (eV)
CC(F)(F)[C@H]1CC[C@H](S)[C@@H]1C(=O)O,0.000
CC(F)(F)[C@H]1CC[C@@H](S)[C@@H]1C(=O)O,0.001
CC(F)(F)[C@H]1CC[C@@H](S)[C@H]1C(=O)O,0.104
CC(F)(F)[C@H]1CC[C@H](S)[C@H]1C(=O)O,0.107